# Heats of reaction (calculated, isolated molecules, 298.15 K, ±0.5 kcal/mol)

reaction: type | heat of reaction (kcal/mol)
SC1CCC(Cl)O1 + Cl (hydrogen chloride) = SC1CCCO1 + ClCl (chlorine): reverse of the chlorination of a saturated carbon | 33.7